Molecules in contact (calculated, gas phase, best geometry found, against the relaxed molecules far apart, ±0.1 kcal/mol):

| pair | binding energy (kcal/mol) | closest contact |
| --- | --- | --- |
| furan, c1ccoc1 with water, O | 3.7 | O···H 2.08 Å |
| N#CC[C@@H]1CN1 with methanethiol, CS | 4.5 | H···S 2.61 Å |
| N/C=C/[SiH3] with formamide, NC=O | 8.5 | H···O 2.08 Å |